Reaction enthalpies from bond strengths, computed (gas phase, 298.15 K, bond dissociation enthalpies in kJ/mol, ±2 kJ/mol)

O=C(S)C(=O)CF + OO (hydrogen peroxide) -> O=C(O)C(=O)S + OCF: ΔH -329.6 kJ/mol
  broken: C-C in O=C(S)C(=O)CF 353.8, O-O in OO (hydrogen peroxide) 209.5
  formed: C-O in O=C(O)C(=O)S 461.4, C-O in OCF 431.5